**Calculated bond lengths and angles (gas phase, atoms numbered as in the SMILES, hydrogens last)**

**CS[C@H]1[C@H]([C@@H](C)CB(O)O)[C@H](Oc2nnon2)C[C@H]1C(C)=O**

| bond | length (Å) |
| --- | --- |
| C1-S2 | 1.802 |
| S2-C3 | 1.806 |
| C3-C4 | 1.532 |
| C4-C5 | 1.537 |
| C5-C6 | 1.526 |
| C5-C7 | 1.541 |
| C7-B8 | 1.580 |
| B8-O9 | 1.363 |
| B8-O10 | 1.372 |
| C4-C11 | 1.519 |
| C11-O12 | 1.457 |
| O12-C13 | 1.314 |
| C13:N14 | 1.381 |
| N14:N15 | 1.256 |
| N15:O16 | 1.381 |
| O16:N17 | 1.368 |
| C11-C18 | 1.529 |
| C18-C19 | 1.547 |
| C19-C20 | 1.526 |
| C20-C21 | 1.503 |
| C20=O22 | 1.212 |
| C19-C3 | 1.554 |
| N17:C13 | 1.302 |
| C1-H23 | 1.089 |
| C1-H24 | 1.087 |
| C1-H25 | 1.089 |
| C3-H26 | 1.093 |
| C4-H27 | 1.096 |
| C5-H28 | 1.093 |
| C6-H29 | 1.091 |
| C6-H30 | 1.089 |
| C6-H31 | 1.089 |
| C7-H32 | 1.096 |
| C7-H33 | 1.095 |
| O9-H34 | 0.961 |
| O10-H35 | 0.956 |
| C11-H36 | 1.087 |
| C18-H37 | 1.088 |
| C18-H38 | 1.088 |
| C19-H39 | 1.090 |
| C21-H40 | 1.092 |
| C21-H41 | 1.089 |
| C21-H42 | 1.085 |

| angle | value (degrees) |
| --- | --- |
| C1-S2-C3 | 99.2 |
| S2-C3-C4 | 112.1 |
| S2-C3-C19 | 116.9 |
| C4-C3-C19 | 103.6 |
| C3-C4-C5 | 117.3 |
| C3-C4-C11 | 101.8 |
| C5-C4-C11 | 118.7 |
| C4-C5-C6 | 110.6 |
| C4-C5-C7 | 116.1 |
| C6-C5-C7 | 112.4 |
| C5-C7-B8 | 121.0 |
| C7-B8-O9 | 120.5 |
| C7-B8-O10 | 122.5 |
| O9-B8-O10 | 116.8 |

**CS[C@H]1[C@H]2[C@H](C(=O)O)CO[C@@]2(N)N([Si](C)(C)C)[C@H]1C(F)(F)F**

| bond | length (Å) |
| --- | --- |
| C1-S2 | 1.800 |
| S2-C3 | 1.803 |
| C3-C4 | 1.537 |
| C4-C5 | 1.529 |
| C5-C6 | 1.504 |
| C6=O7 | 1.204 |
| C6-O8 | 1.346 |
| C5-C9 | 1.544 |
| C9-O10 | 1.411 |
| O10-C11 | 1.427 |
| C11-N12 | 1.445 |
| C11-N13 | 1.430 |
| N13-Si14 | 1.759 |
| Si14-C15 | 1.868 |
| Si14-C16 | 1.868 |
| Si14-C17 | 1.857 |
| N13-C18 | 1.443 |
| C18-C19 | 1.536 |
| C19-F20 | 1.333 |
| C19-F21 | 1.337 |
| C19-F22 | 1.343 |
| C18-C3 | 1.548 |
| C11-C4 | 1.558 |
| C1-H23 | 1.088 |
| C1-H24 | 1.087 |
| C1-H25 | 1.087 |
| C3-H26 | 1.091 |
| C4-H27 | 1.088 |
| C5-H28 | 1.086 |
| O8-H29 | 0.966 |
| C9-H30 | 1.097 |
| C9-H31 | 1.086 |
| N12-H32 | 1.012 |
| N12-H33 | 1.012 |
| C15-H34 | 1.092 |
| C15-H35 | 1.092 |
| C15-H36 | 1.088 |
| C16-H37 | 1.088 |
| C16-H38 | 1.092 |
| C16-H39 | 1.092 |
| C17-H40 | 1.092 |
| C17-H41 | 1.090 |
| C17-H42 | 1.090 |
| C18-H43 | 1.090 |

| angle | value (degrees) |
| --- | --- |
| C1-S2-C3 | 99.1 |
| S2-C3-C4 | 113.0 |
| S2-C3-C18 | 120.1 |
| C4-C3-C18 | 104.7 |
| C3-C4-C5 | 117.8 |
| C3-C4-C11 | 103.8 |
| C5-C4-C11 | 105.6 |
| C4-C5-C6 | 113.0 |
| C4-C5-C9 | 102.6 |
| C6-C5-C9 | 110.2 |
| C5-C6-O7 | 125.7 |
| C5-C6-O8 | 111.5 |
| O7-C6-O8 | 122.7 |
| C5-C9-O10 | 105.4 |

**CS[C@H]1[C@H]2[C@@H](C(=O)O)CO[C@]2(N)N([Si](C)(C)C)[C@H]1C(F)(F)F**

| bond | length (Å) |
| --- | --- |
| C1-S2 | 1.803 |
| S2-C3 | 1.818 |
| C3-C4 | 1.521 |
| C4-C5 | 1.529 |
| C5-C6 | 1.530 |
| C6=O7 | 1.207 |
| C6-O8 | 1.325 |
| C5-C9 | 1.567 |
| C9-O10 | 1.453 |
| O10-C11 | 1.401 |
| C11-N12 | 1.464 |
| C11-N13 | 1.451 |
| N13-Si14 | 1.763 |
| Si14-C15 | 1.870 |
| Si14-C16 | 1.861 |
| Si14-C17 | 1.857 |
| N13-C18 | 1.476 |
| C18-C19 | 1.524 |
| C19-F20 | 1.335 |
| C19-F21 | 1.340 |
| C19-F22 | 1.334 |
| C18-C3 | 1.589 |
| C11-C4 | 1.511 |
| C1-H23 | 1.088 |
| C1-H24 | 1.086 |
| C1-H25 | 1.087 |
| C3-H26 | 1.088 |
| C4-H27 | 1.095 |
| C5-H28 | 1.086 |
| O8-H29 | 0.994 |
| C9-H30 | 1.087 |
| C9-H31 | 1.089 |
| N12-H32 | 1.015 |
| N12-H33 | 1.014 |
| C15-H34 | 1.093 |
| C15-H35 | 1.092 |
| C15-H36 | 1.089 |
| C16-H37 | 1.088 |
| C16-H38 | 1.092 |
| C16-H39 | 1.090 |
| C17-H40 | 1.092 |
| C17-H41 | 1.088 |
| C17-H42 | 1.091 |
| C18-H43 | 1.094 |

| angle | value (degrees) |
| --- | --- |
| C1-S2-C3 | 97.8 |
| S2-C3-C4 | 116.2 |
| S2-C3-C18 | 117.4 |
| C4-C3-C18 | 98.1 |
| C3-C4-C5 | 135.4 |
| C3-C4-C11 | 104.1 |
| C5-C4-C11 | 103.6 |
| C4-C5-C6 | 119.9 |
| C4-C5-C9 | 98.4 |
| C6-C5-C9 | 114.2 |
| C5-C6-O7 | 119.9 |
| C5-C6-O8 | 118.1 |
| O7-C6-O8 | 121.9 |
| C5-C9-O10 | 108.9 |

**CS[C@H]1[C@H]2[C@@H](C(=O)O)CO[C@]2(N)N([Si](C)(C)C)[C@@H]1C(F)(F)F**

| bond | length (Å) |
| --- | --- |
| C1-S2 | 1.802 |
| S2-C3 | 1.810 |
| C3-C4 | 1.523 |
| C4-C5 | 1.531 |
| C5-C6 | 1.524 |
| C6=O7 | 1.207 |
| C6-O8 | 1.327 |
| C5-C9 | 1.570 |
| C9-O10 | 1.451 |
| O10-C11 | 1.406 |
| C11-N12 | 1.473 |
| C11-N13 | 1.440 |
| N13-Si14 | 1.755 |
| Si14-C15 | 1.867 |
| Si14-C16 | 1.863 |
| Si14-C17 | 1.859 |
| N13-C18 | 1.468 |
| C18-C19 | 1.525 |
| C19-F20 | 1.338 |
| C19-F21 | 1.338 |
| C19-F22 | 1.336 |
| C18-C3 | 1.569 |
| C11-C4 | 1.508 |
| C1-H23 | 1.088 |
| C1-H24 | 1.085 |
| C1-H25 | 1.087 |
| C3-H26 | 1.089 |
| C4-H27 | 1.092 |
| C5-H28 | 1.086 |
| O8-H29 | 0.997 |
| C9-H30 | 1.090 |
| C9-H31 | 1.086 |
| N12-H32 | 1.012 |
| N12-H33 | 1.014 |
| C15-H34 | 1.091 |
| C15-H35 | 1.092 |
| C15-H36 | 1.091 |
| C16-H37 | 1.092 |
| C16-H38 | 1.089 |
| C16-H39 | 1.092 |
| C17-H40 | 1.091 |
| C17-H41 | 1.092 |
| C17-H42 | 1.089 |
| C18-H43 | 1.094 |

| angle | value (degrees) |
| --- | --- |
| C1-S2-C3 | 101.2 |
| S2-C3-C4 | 120.4 |
| S2-C3-C18 | 108.0 |
| C4-C3-C18 | 98.1 |
| C3-C4-C5 | 137.5 |
| C3-C4-C11 | 104.2 |
| C5-C4-C11 | 103.9 |
| C4-C5-C6 | 119.8 |
| C4-C5-C9 | 98.5 |
| C6-C5-C9 | 114.5 |
| C5-C6-O7 | 120.4 |
| C5-C6-O8 | 117.9 |
| O7-C6-O8 | 121.7 |
| C5-C9-O10 | 108.8 |

**CS[C@H]1[C@@](C)(Cl)[C@H](N(C)CB(O)O)[C@]1(N)C(=O)[C@H]1CCCSC1**

| bond | length (Å) |
| --- | --- |
| C1-S2 | 1.803 |
| S2-C3 | 1.788 |
| C3-C4 | 1.562 |
| C4-C5 | 1.515 |
| C4-Cl6 | 1.787 |
| C4-C7 | 1.550 |
| C7-N8 | 1.442 |
| N8-C9 | 1.461 |
| N8-C10 | 1.469 |
| C10-B11 | 1.584 |
| B11-O12 | 1.359 |
| B11-O13 | 1.357 |
| C7-C14 | 1.565 |
| C14-N15 | 1.446 |
| C14-C16 | 1.536 |
| C16=O17 | 1.214 |
| C16-C18 | 1.516 |
| C18-C19 | 1.539 |
| C19-C20 | 1.525 |
| C20-C21 | 1.521 |
| C21-S22 | 1.807 |
| S22-C23 | 1.804 |
| C14-C3 | 1.566 |
| C23-C18 | 1.524 |
| C1-H24 | 1.087 |
| C1-H25 | 1.088 |
| C1-H26 | 1.088 |
| C3-H27 | 1.090 |
| C5-H28 | 1.087 |
| C5-H29 | 1.087 |
| C5-H30 | 1.090 |
| C7-H31 | 1.099 |
| C9-H32 | 1.099 |
| C9-H33 | 1.089 |
| C9-H34 | 1.086 |
| C10-H35 | 1.096 |
| C10-H36 | 1.099 |
| O12-H37 | 0.960 |
| O13-H38 | 0.967 |
| N15-H39 | 1.010 |
| N15-H40 | 1.011 |
| C18-H41 | 1.091 |
| C19-H42 | 1.094 |
| C19-H43 | 1.093 |
| C20-H44 | 1.092 |
| C20-H45 | 1.092 |
| C21-H46 | 1.089 |
| C21-H47 | 1.092 |
| C23-H48 | 1.090 |
| C23-H49 | 1.090 |

| angle | value (degrees) |
| --- | --- |
| C1-S2-C3 | 97.4 |
| S2-C3-C4 | 121.2 |
| S2-C3-C14 | 113.2 |
| C4-C3-C14 | 90.4 |
| C3-C4-C5 | 111.9 |
| C3-C4-Cl6 | 115.9 |
| C3-C4-C7 | 89.1 |
| C5-C4-Cl6 | 108.6 |
| C5-C4-C7 | 118.0 |
| Cl6-C4-C7 | 112.6 |
| C4-C7-N8 | 117.9 |
| C4-C7-C14 | 90.9 |
| N8-C7-C14 | 118.9 |
| C7-N8-C9 | 109.8 |

**CS[C@H]1[C@H](C)[C@H](C(=O)[C@@H](N)/C=N\O)O[C@@H](F)N1C(F)(F)F**

| bond | length (Å) |
| --- | --- |
| C1-S2 | 1.798 |
| S2-C3 | 1.825 |
| C3-C4 | 1.533 |
| C4-C5 | 1.524 |
| C4-C6 | 1.521 |
| C6-C7 | 1.517 |
| C7=O8 | 1.207 |
| C7-C9 | 1.534 |
| C9-N10 | 1.450 |
| C9-C11 | 1.509 |
| C11=N12 | 1.274 |
| N12-O13 | 1.408 |
| C6-O14 | 1.433 |
| O14-C15 | 1.375 |
| C15-F16 | 1.378 |
| C15-N17 | 1.430 |
| N17-C18 | 1.396 |
| C18-F19 | 1.350 |
| C18-F20 | 1.332 |
| C18-F21 | 1.334 |
| N17-C3 | 1.461 |
| C1-H22 | 1.087 |
| C1-H23 | 1.087 |
| C1-H24 | 1.087 |
| C3-H25 | 1.087 |
| C4-H26 | 1.091 |
| C5-H27 | 1.089 |
| C5-H28 | 1.089 |
| C5-H29 | 1.087 |
| C6-H30 | 1.096 |
| C9-H31 | 1.093 |
| N10-H32 | 1.013 |
| N10-H33 | 1.013 |
| C11-H34 | 1.080 |
| O13-H35 | 0.960 |
| C15-H36 | 1.084 |

| angle | value (degrees) |
| --- | --- |
| C1-S2-C3 | 100.8 |
| S2-C3-C4 | 107.7 |
| S2-C3-N17 | 113.1 |
| C4-C3-N17 | 111.2 |
| C3-C4-C5 | 111.1 |
| C3-C4-C6 | 107.4 |
| C5-C4-C6 | 112.7 |
| C4-C6-C7 | 114.0 |
| C4-C6-O14 | 109.6 |
| C7-C6-O14 | 107.7 |
| C6-C7-O8 | 120.6 |
| C6-C7-C9 | 117.8 |
| O8-C7-C9 | 121.6 |
| C7-C9-N10 | 113.7 |